Reaction thermochemistry (computed, isolated molecules, 298.15 K, ±3 kJ/mol)

reaction	ΔH (kJ/mol)
CCc1nc(C(=O)OC)co1 + ClCl -> CCc1nc(C(=O)OC)c(Cl)o1 + Cl	-103.9
CCc1nc(C(C)=O)co1 + C -> CC + CC(=O)c1coc(C)n1	10.6
CCc1nc(C(C)C)co1 + ClCl -> CCc1nc(C(C)C)c(Cl)o1 + Cl	-109.1
CCc1nc(C(F)(F)F)co1 + C -> CCc1nc(C)co1 + FC(F)F	10.4
CCc1nc(C=O)co1 + CN -> CCc1nc(C=NC)co1 + O	-24.4
CCc1nc(CN)co1 + ClCl -> CC(Cl)c1nc(CN)co1 + Cl	-115.9